## Vibrations of C=C[C@@H](C)OC/C=C\C(F)F, C8H12F2O (computed, isolated molecules, harmonic)

Frequencies (harmonic, cm-1): 20, 51, 58, 106, 113, 179, 214, 232, 284, 303, 339, 381, 422, 443, 505, 513, 589, 648, 702, 785, 838, 908, 962, 970, 990, 1007, 1020, 1029, 1080, 1081, 1115, 1146, 1152, 1177, 1209, 1262, 1305, 1313, 1350, 1360, 1370, 1377, 1406, 1413, 1466, 1466, 1494, 1504, 1509, 1690, 1725, 3011, 3047, 3050, 3102, 3130, 3137, 3138, 3140, 3151, 3162, 3185, 3233
Zero-point energy: 118.8 kcal/mol
Entropy at 298.15 K (vibrations below 60 cm^-1 counted as 60): 456.4 J/(mol K)
Rotational constants (GHz): 1.649, 0.641, 0.535